Calculated reaction thermochemistry (gas phase, 298.15 K, ±2 kJ/mol):

reaction                                                heat of reaction (kJ/mol)  Gibbs energy of reaction (kJ/mol)
CC(CN)CC(N)=O + C -> CC + NCCCC(N)=O                    18.9                       14.2
CC(CN)CC(N)=O + ClCl -> CC(CN)C(Cl)C(N)=O + Cl          -120.6                     -118.7
CC(CN)CC(N)=O + O -> CC(CN)CC(=O)O + N                  6.9                        5.3
CC(CN)CC(N)=O + ClCl -> CC(Cl)(CN)CC(N)=O + Cl          -140.6                     -136.8
CC(CN)CCC#N + C -> CC(C)CN + CCC#N                      13.8                       3.9
CC(CN)CCC#N + C -> C#N + CCCC(C)CN                      47.8                       43.5
CC(CN)CCC#N + ClCl -> CC(Cl)(CN)CCC#N + Cl              -143.4                     -138.3
CC(CN)CCC#N + O -> CC(CN)CCC(N)=O                       -70.5                      -18.7
CC(CN)CCCO -> CC(CN)CCC=O + [H][H]                      72.0                       33.6
CC(CN)CCCO + C -> CCCCO + CCCN                          23.4                       5.7
CC(CN)CCCO + C -> CCCC(C)CN + CO                        31.1                       14.6
CC(CN)CCCO -> C=CCC(C)CN + O                            38.3                       -15.7
CC(CN)CCN + ClCl -> CC(CN)CC(N)Cl + Cl                  -152.2                     -148.2
CC(CN)CCN + C -> CC(C)CN + CCN                          9.2                        0.6
CC(CN)CCN + ClCl -> NCCC(CN)CCl + Cl                    -121.8                     -119.8
CC(CN)CF + C -> CCCF + CCN                              17.2                       8.4
CC(CN)CF + ClCl -> CC(Cl)(CN)CF + Cl                    -140.3                     -135.8
CC(CN)CF + C -> CC(C)CN + CF                            25.7                       20.9
CC(CN)CF + ClCl -> CC(CF)C(N)Cl + Cl                    -150.5                     -146.7
CC(CN)CN + C -> CC(C)CN + CN                            20.2                       10.8
CC(CN)CN + ClCl -> CC(Cl)(CN)CN + Cl                    -148.2                     -144.1
CC(CN)CN + ClCl -> NCC(CN)CCl + Cl                      -123.4                     -121.9
CC(CN)CS + C -> CCCS + CCN                              21.2                       10.1
CC(CN)CS + ClCl -> CC(CN)C(S)Cl + Cl                    -115.7                     -113.5
CC(CN)CS + C -> CCCN + CCS                              22.0                       10.9
CC(CN)CS + ClCl -> CC(CS)C(N)Cl + Cl                    -149.6                     -146.8
CC(CN)CS(C)(=O)=O + C -> CCCN + CCS(C)(=O)=O            23.5                       9.8
CC(CN)CS(C)(=O)=O + ClCl -> CC(CN)C(Cl)S(C)(=O)=O + Cl  -111.2                     -110.0
CC(CN)CS(C)(=O)=O + ClCl -> CS(=O)(=O)CC(CN)CCl + Cl    -119.0                     -117.8
CC(CN)CS(C)(=O)=O + C -> CC + CS(=O)(=O)CCCN            18.6                       13.9